Bond strengths (computed, isolated molecules, 298.15 K, some bonds left out, ±0.02 eV):

CSCC(=NO)[Si](C)(C)C:

| bond | radicals formed | bond dissociation enthalpy (eV) |
| --- | --- | --- |
| C-H | [CH2][Si](C)(C)C(CSC)=NO + hydrogen atom, [H] | 4.380 |
| C-Si | CSC[C]=NO + C[Si](C)C | 4.229 |
| C-H | [CH2]SCC(=NO)[Si](C)(C)C + hydrogen atom, [H] | 4.086 |
| C-Si | CSCC(=NO)[Si](C)C + methyl radical, [CH3] | 3.976 |
| C-H | CS[CH]C(=NO)[Si](C)(C)C + hydrogen atom, [H] | 3.624 |
| O-H | CSCC(=N[O])[Si](C)(C)C + hydrogen atom, [H] | 3.549 |
| C-S | methyl radical, [CH3] + C[Si](C)(C)C(C[S])=NO | 3.273 |
| C-S | C[S] + [CH2]C(=NO)[Si](C)(C)C | 2.644 |
| N-O | CSCC(=[N])[Si](C)(C)C + hydroxyl radical, [OH] | 2.514 |

C=CCNS(=O)(=O)c1cccc(C(C)C)c1:

| bond | radicals formed | bond dissociation enthalpy (eV) |
| --- | --- | --- |
| C-H | C=CCNS(=O)(=O)c1[c]ccc(C(C)C)c1 + hydrogen atom, [H] | 4.967 |
| C-H | C=CCNS(=O)(=O)c1[c]c(C(C)C)ccc1 + hydrogen atom, [H] | 4.944 |
| C-H | C=CCNS(=O)(=O)c1c[c]cc(C(C)C)c1 + hydrogen atom, [H] | 4.894 |
| C-H | C=CCNS(=O)(=O)c1cc[c]c(C(C)C)c1 + hydrogen atom, [H] | 4.871 |
| C-H | [CH]=CCNS(=O)(=O)c1cccc(C(C)C)c1 + hydrogen atom, [H] | 4.835 |
| C-H | C=[C]CNS(=O)(=O)c1cccc(C(C)C)c1 + hydrogen atom, [H] | 4.764 |
| C-C | C=CCNS(=O)(=O)c1c[c]ccc1 + isopropyl radical, C[CH]C | 4.409 |
| C-H | [CH2]C(C)c1cccc(S(=O)(=O)NCC=C)c1 + hydrogen atom, [H] | 4.408 |
| N-H | C=CC[N]S(=O)(=O)c1cccc(C(C)C)c1 + hydrogen atom, [H] | 4.404 |
| C-C | vinyl radical, [CH]=C + [CH2]NS(=O)(=O)c1cccc(C(C)C)c1 | 4.153 |
| C-H | C=CCNS(=O)(=O)c1cccc([C](C)C)c1 + hydrogen atom, [H] | 3.773 |
| C-S | C=CCN[S](=O)=O + CC(C)c1c[c]ccc1 | 3.708 |
| C-H | C=C[CH]NS(=O)(=O)c1cccc(C(C)C)c1 + hydrogen atom, [H] | 3.493 |
| C-N | allyl radical, [CH2]C=C + CC(C)c1cccc(S([NH])(=O)=O)c1 | 3.343 |
| C-C | C=CCNS(=O)(=O)c1cccc([CH]C)c1 + methyl radical, [CH3] | 3.326 |
| N-S | C=CC[NH] + CC(C)c1cccc([S](=O)=O)c1 | 3.235 |

CC(C=O)Cc1ccc(C#N)cc1:

| bond | radicals formed | bond dissociation enthalpy (eV) |
| --- | --- | --- |
| C-C | CC(C=O)Cc1cc[c]cc1 + [C]#N | 5.821 |
| C-H | CC(C=O)Cc1c[c]c(C#N)cc1 + hydrogen atom, [H] | 4.957 |
| C-H | CC(C=O)Cc1[c]cc(C#N)cc1 + hydrogen atom, [H] | 4.893 |
| C-C | [CH2]C(C)C=O + N#Cc1cc[c]cc1 | 4.508 |
| C-H | [CH2]C(C=O)Cc1ccc(C#N)cc1 + hydrogen atom, [H] | 4.410 |
| C-H | CC([C]=O)Cc1ccc(C#N)cc1 + hydrogen atom, [H] | 3.878 |
| C-H | CC([CH]c1ccc(C#N)cc1)C=O + hydrogen atom, [H] | 3.803 |
| C-H | C[C](C=O)Cc1ccc(C#N)cc1 + hydrogen atom, [H] | 3.727 |
| C-C | C[CH]Cc1ccc(C#N)cc1 + formyl radical, [CH]=O | 3.569 |
| C-C | methyl radical, [CH3] + N#Cc1ccc(C[CH]C=O)cc1 | 3.476 |
| C-C | C[CH]C=O + [CH2]c1ccc(C#N)cc1 | 2.871 |

COc1csc(S)n1:

| bond | radicals formed | bond dissociation enthalpy (eV) |
| --- | --- | --- |
| C-H | COc1[c]sc(S)n1 + hydrogen atom, [H] | 5.074 |
| C-O | methoxy radical, C[O] + Sc1n[c]cs1 | 4.533 |
| C-H | [CH2]Oc1csc(S)n1 + hydrogen atom, [H] | 4.258 |
| C-S | COc1cs[c]n1 + sulfanyl radical, [SH] | 3.771 |
| S-H | COc1csc([S])n1 + hydrogen atom, [H] | 3.222 |
| C-O | methyl radical, [CH3] + [O]c1csc(S)n1 | 2.547 |